Calculated positions (pm) and forces (nN, ±0.014), a distorted molecule. Atoms in the order of the SMILES, hydrogens last

FC(F)(F)Oc1ccnc(Br)n1

Energy above the relaxed shape: 455 zJ

atom x y z Fx Fy Fz
F1 200.4 177.2 -59.1 1.388 -0.858 0.313
C2 81.5 203.6 -105.7 1.975 -5.286 -4.446
F3 96.4 271.8 -216.5 0.150 -0.728 -2.530
F4 19.2 276.1 -30.4 -4.981 4.771 6.657
O5 6.9 83.4 -136.2 2.076 1.153 -2.718
C6 -5.7 -12.9 -42.8 5.244 14.238 8.736
C7 -89.1 -110.3 -61.1 -2.949 -5.446 -9.200
C8 -101.0 -205.7 26.0 -1.043 -5.950 8.929
N9 -47.0 -189.2 166.6 -5.469 -3.495 -7.784
C10 -9.4 -70.3 180.6 5.958 5.798 -2.776
Br11 60.8 -40.7 345.7 0.784 1.518 2.924
N12 34.1 35.8 82.4 -4.173 -8.378 -0.252
H13 -111.1 -132.0 -168.0 -0.839 0.439 1.417
H14 -161.5 -300.2 6.6 1.880 2.223 0.731